Tautomers (calculated, isolated molecules, 298.15 K, ±1.9 to 4 kJ/mol):

tautomer A: tautomer B, ΔH (A to B) (kJ/mol), ΔG (A to B) (kJ/mol)
- CC(=O)CC(C)(CC(C)(C)C)c1nccc(OCCNC(C)=O)n1: CC(O)=CC(C)(CC(C)(C)C)c1nccc(OCCN=C(C)O)n1, 106.2, 102.8
- CC(=O)CC(C)(CC(C)(C)C)c1nccc(OCCNC(C)=O)n1: C=C(O)CC(C)(CC(C)(C)C)c1nccc(OCCN=C(C)O)n1, 113.4, 114.8
- CC(=O)CC(C)(CC(C)(C)C)c1nccc(OCCNC(C)=O)n1: C=C(O)NCCOc1ccnc(C(C)(C=C(C)O)CC(C)(C)C)n1, 153.1, 158.3
- CC(=O)CC(C)(CC(C)(C)C)c1nccc(OCCNC(C)=O)n1: C=C(O)CC(C)(CC(C)(C)C)c1nccc(OCCNC(C)=O)n1, 61.3, 61.4
- CC(=O)CC1CCC1NN: CC(O)=CC1CCC1NN, 29.7, 29.7
- CC(=O)CC1CCC1NN: C=C(O)CC1CCC1NN, 47.8, 51.6